# Computed electron affinities of radicals (isolated molecules, 298.15 K, from a machine-learned potential, ±2 kJ/mol)

{"radical": "[CH2]C(=O)c1c[nH]c(N)n1", "anion": "[CH2-]C(=O)c1c[nH]c(N)n1", "electron_affinity_kj_per_mol": 162}
{"radical": "CC(=O)c1c[nH]c([NH])n1", "anion": "CC(=O)c1c[nH]c([NH-])n1", "electron_affinity_kj_per_mol": 191}
{"radical": "[CH2]C(=O)OCCCCCS", "anion": "[CH2-]C(=O)OCCCCCS", "electron_affinity_kj_per_mol": 204}
{"radical": "CC(=O)OCCCCC[S]", "anion": "CC(=O)OCCCCC[S-]", "electron_affinity_kj_per_mol": 207}
{"radical": "CC(=O)C1=C[N]C(N)=N1", "anion": "CC(=O)c1c[n-]c(N)n1", "electron_affinity_kj_per_mol": 244}
{"radical": "CCCC([O])SC", "anion": "CCCC([O-])SC", "electron_affinity_kj_per_mol": 250}